# Enthalpies of isomers of C11H9NO2 (calculated, isolated molecules, 298.15 K, machine-learned potential, ±3 kJ/mol)

isomer: ΔH relative to the lowest isomer listed (kJ/mol)
C=CC=C=Cc1ccc([N+](=O)[O-])cc1: 0
C#CC/C=C/c1cccc([N+](=O)[O-])c1: 21